Geometry (calculated, gas phase, Å, at the energy minimum)

**N#CCOCC(=O)O, C4H5NO3**

Rotational constants (GHz): 4.057, 1.187, 1.106

13
C4H5NO3
N 2.4711 0.5657 1.8953
C 1.8882 0.8514 0.9389
C 1.1116 1.1768 -0.2729
O -0.2668 1.2735 0.0014
C -0.8513 0.0837 0.4564
C -0.9888 -0.9601 -0.6309
O -0.5329 -0.8864 -1.7389
O -1.6947 -2.0106 -0.1800
H 1.3179 0.4278 -1.0375
H 1.4216 2.1507 -0.6408
H -0.2950 -0.3574 1.2901
H -1.8445 0.3357 0.8204
H -1.7363 -2.6509 -0.9016

**C#CC[C@H]1C(=O)OC[C@H]1c1ccc(C#N)cc1, C14H11NO2**

Rotational constants (GHz): 0.741, 0.322, 0.266

28
C14H11NO2
C 1.4772 2.7613 -2.0740
C 1.7210 1.7039 -1.5491
C 1.9871 0.4016 -0.9428
C 1.0980 -0.6807 -1.5385
C 1.4582 -2.0693 -1.0442
O 2.5254 -2.4704 -0.6871
O 0.3483 -2.8483 -1.0589
C -0.7874 -2.0775 -1.4933
C -0.4146 -0.6114 -1.2628
C -0.7351 -0.1193 0.1280
C -0.6179 -0.9464 1.2488
C -0.8786 -0.4576 2.5207
C -1.2631 0.8734 2.6873
C -1.5352 1.3827 4.0006
N -1.7567 1.7962 5.0594
C -1.3866 1.7087 1.5769
C -1.1214 1.2092 0.3102
H 1.2886 3.7024 -2.5278
H 1.8327 0.4591 0.1356
H 3.0282 0.1202 -1.1000
H 1.2439 -0.7010 -2.6232
H -1.6450 -2.4042 -0.9121
H -0.9610 -2.2828 -2.5494
H -0.9111 0.0316 -1.9871
H -0.3190 -1.9798 1.1364
H -0.7849 -1.1002 3.3838
H -1.6862 2.7377 1.7113
H -1.2048 1.8609 -0.5486

**C#CC[C@H]1C(=O)OC[C@@H]1c1ccc(C#N)cc1, C14H11NO2**

Rotational constants (GHz): 1.050, 0.244, 0.219

28
C14H11NO2
C 0.2329 0.9299 3.8991
C -0.5825 0.8062 3.0205
C -1.5416 0.6741 1.9259
C -1.0541 1.3349 0.6398
C -0.9597 2.8479 0.7539
O -1.6739 3.5787 1.3717
O 0.0844 3.2917 0.0120
C 0.7338 2.1911 -0.6415
C 0.3438 0.9488 0.1618
C 0.4298 -0.3511 -0.5847
C -0.2541 -0.5447 -1.7882
C -0.1870 -1.7560 -2.4580
C 0.5713 -2.8007 -1.9243
C 0.6403 -4.0574 -2.6124
N 0.6933 -5.0716 -3.1690
C 1.2569 -2.6233 -0.7234
C 1.1822 -1.4034 -0.0647
H 0.9313 1.0476 4.6900
H -1.7329 -0.3831 1.7372
H -2.4851 1.1365 2.2163
H -1.7840 1.1326 -0.1503
H 0.3809 2.1388 -1.6722
H 1.8020 2.3863 -0.6375
H 0.9897 0.8957 1.0404
H -0.8500 0.2539 -2.2102
H -0.7166 -1.9007 -3.3881
H 1.8399 -3.4353 -0.3142
H 1.7091 -1.2674 0.8702

**C#CC[C@H](CC#N)N=O, C6H6N2O**

Rotational constants (GHz): 1.964, 1.375, 0.978

15
C6H6N2O
C -0.9645 1.6041 2.1430
C -0.4324 0.6414 1.6511
C 0.2198 -0.4942 1.0058
C 0.8493 -0.0697 -0.3116
C -0.1471 0.4636 -1.3428
C -1.1970 -0.5136 -1.6334
N -2.0151 -1.3052 -1.8334
N 1.6195 -1.1597 -0.9978
O 1.6641 -2.1935 -0.3849
H -1.4418 2.4377 2.5954
H -0.5039 -1.2909 0.8272
H 0.9882 -0.9066 1.6580
H 1.5962 0.7116 -0.1511
H 0.3754 0.7048 -2.2671
H -0.6108 1.3703 -0.9585

**CC(=O)N[C@H]1C[C@H](Oc2coc(CO)c2)[C@@H]1NN, C11H17N3O4**

Rotational constants (GHz): 1.004, 0.158, 0.142

35
C11H17N3O4
C 3.6969 3.1868 1.9010
C 3.4457 1.9591 1.0631
O 4.1920 1.6205 0.1598
N 2.3308 1.2424 1.3690
C 2.0641 -0.0065 0.6931
C 0.6649 -0.5645 1.0321
C 0.1494 0.0943 -0.2619
O -0.7113 -0.6336 -1.1056
C -1.9696 -0.7700 -0.6332
C -2.5266 -0.3094 0.5191
O -3.8383 -0.7022 0.5759
C -4.0962 -1.4073 -0.5592
C -5.4867 -1.9032 -0.7073
O -6.4271 -0.8576 -0.9050
C -2.9898 -1.4822 -1.3376
C 1.5965 0.1856 -0.7713
N 1.9524 -0.9749 -1.5529
N 3.2923 -0.9127 -2.0460
H 3.8847 4.0269 1.2378
H 4.5951 3.0228 2.4931
H 2.8697 3.4266 2.5655
H 1.8094 1.4779 2.1939
H 2.9040 -0.6903 0.7986
H 0.2201 -0.2643 1.9800
H 0.6488 -1.6468 0.9402
H -0.2700 1.0871 -0.0771
H -2.1613 0.2604 1.3510
H -5.7578 -2.5027 0.1659
H -5.5414 -2.5378 -1.5877
H -6.3521 -0.2539 -0.1631
H -2.8971 -1.9694 -2.2915
H 1.8908 1.1335 -1.2345
H 1.3378 -1.0530 -2.3502
H 3.8877 -1.3394 -1.3492
H 3.5922 0.0576 -2.1059